**Calculated geometry and vibrations (isolated molecules, Å, at the energy minimum)**

c1ccc(/N=N\c2nnno2)cc1, C7H5N5O

18
c1ccc(/N=N\c2nnno2)cc1
C -0.5736 -0.8443 -0.1798
C 2.1936 -1.1746 -0.3566
H -1.6466 -0.7492 -0.0928
H 1.8138 -1.9013 -2.3399
O -0.5807 2.3801 0.3879
H -0.6389 -1.6468 -2.1615
N -1.0878 0.9130 2.1634
H 2.2423 -0.4550 1.6781
C 0.2574 -0.4948 0.8831
H 3.2634 -1.3062 -0.4264
C -1.4603 1.5934 0.9736
N -2.6584 1.6656 0.4836
N -2.5184 2.5724 -0.5442
C 1.6335 -0.6937 0.8179
C 1.3768 -1.5085 -1.4334
C -0.0027 -1.3591 -1.3373
N -0.2516 -0.0102 2.1271
N -1.3619 3.0193 -0.6430

Frequencies (harmonic, cm-1): 40, 55, 81, 150, 175, 296, 329, 411, 461, 484, 578, 604, 628, 646, 668, 687, 710, 776, 795, 855, 899, 947, 971, 992, 1012, 1016, 1030, 1045, 1083, 1104, 1175, 1183, 1206, 1324, 1336, 1356, 1437, 1487, 1520, 1536, 1573, 1630, 1641, 3191, 3199, 3205, 3212, 3218
Zero-point energy: 3.345 eV
Entropy at 298.15 K (vibrations below 60 cm^-1 counted as 60): 416.5 J/(mol K)
Rotational constants (GHz): 1.640, 0.620, 0.541

c1ccc(/N=N\c2nnno2)nc1, C6H4N6O

17
c1ccc(/N=N\c2nnno2)nc1
N 0.2406 -0.7453 0.0503
H 3.4325 0.2381 -0.2783
N -2.0430 0.5244 -1.4508
N -2.4403 -1.3140 -2.5643
H 0.3866 1.6223 2.4327
C 1.4977 -0.6822 -0.3850
C 0.7475 1.0029 1.6259
C 2.0459 1.0795 1.1416
C -0.1061 0.0939 1.0170
N -2.3835 -0.3066 0.7899
H 2.7474 1.7849 1.5619
N -2.1928 -0.0987 -2.6673
N -1.4424 0.0208 1.5328
C 2.4286 0.2220 0.1185
O -2.4846 -1.6100 -1.1530
H 1.7683 -1.3809 -1.1647
C -2.2025 -0.4511 -0.6070

Frequencies (harmonic, cm-1): 37, 76, 99, 159, 186, 292, 338, 416, 450, 498, 579, 616, 639, 669, 673, 698, 754, 803, 806, 908, 918, 980, 989, 1014, 1018, 1034, 1061, 1088, 1116, 1165, 1207, 1294, 1331, 1367, 1436, 1469, 1493, 1512, 1584, 1623, 1638, 3190, 3204, 3218, 3225
Zero-point energy: 3.030 eV
Entropy at 298.15 K (vibrations below 60 cm^-1 counted as 60): 410.2 J/(mol K)
Rotational constants (GHz): 1.807, 0.615, 0.524

c1ccc(N[C@@]23CCCN[C@@H]2CCN3)cc1, C13H19N3

35
c1ccc(N[C@@]23CCCN[C@@H]2CCN3)cc1
H -0.9818 -0.2136 -2.7738
C -0.7981 -1.6900 0.4655
H -1.1333 -4.6125 2.1662
N 1.8705 2.1534 -1.0149
C 1.0835 0.4488 -2.5575
C 0.3808 0.9978 1.1214
N 0.1665 -1.0263 -0.3068
H 1.0664 2.7274 2.2033
H 1.0725 0.3640 1.6839
C -2.0915 -1.1896 0.6488
H 0.5253 -3.3295 0.8850
N -0.7757 1.0111 -1.0822
H -3.4216 -3.7097 2.5073
C -0.4728 -2.9312 1.0238
C -0.4472 0.6879 -2.4834
H 2.9496 1.9459 0.8129
H 2.4114 0.0992 -0.8294
H -0.6946 2.0153 -0.9750
C 2.1608 2.5621 0.3529
C 0.3078 0.4285 -0.2946
H -0.7767 1.5009 -3.1263
H 1.5738 1.1125 -3.2695
C 0.8863 2.4356 1.1678
H 2.5103 3.5936 0.3384
C -3.0181 -1.9176 1.3867
H -2.3572 -0.2453 0.1990
H 0.1415 3.1238 0.7630
H 1.3002 -0.5782 -2.8433
H 1.0682 -1.4681 -0.2049
H -0.5939 0.9040 1.5994
H 2.6355 2.3854 -1.6334
C -1.4104 -3.6554 1.7465
C 1.5663 0.7346 -1.1378
H -4.0122 -1.5137 1.5217
C -2.6920 -3.1510 1.9394

Frequencies (harmonic, cm-1): 39, 57, 100, 125, 177, 193, 202, 227, 308, 338, 364, 381, 398, 416, 446, 508, 517, 581, 604, 617, 629, 679, 707, 751, 764, 771, 793, 826, 846, 855, 859, 897, 904, 913, 921, 957, 980, 981, 995, 1002, 1014, 1039, 1049, 1053, 1076, 1098, 1112, 1135, 1165, 1170, 1172, 1189, 1198, 1216, 1243, 1262, 1277, 1280, 1306, 1311, 1330, 1335, 1347, 1358, 1373, 1380, 1387, 1411, 1456, 1475, 1478, 1486, 1493, 1498, 1509, 1514, 1533, 1542, 1638, 1653, 2937, 2941, 3029, 3041, 3063, 3076, 3088, 3089, 3100, 3110, 3129, 3157, 3180, 3189, 3206, 3219, 3520, 3539, 3562
Zero-point energy: 8.453 eV
Entropy at 298.15 K (vibrations below 60 cm^-1 counted as 60): 474.3 J/(mol K)
Rotational constants (GHz): 1.125, 0.335, 0.311

c1ccc(N[C@@H]2C[C@@H]3CCCC[C@H]32)cc1, C14H19N

34
c1ccc(N[C@@H]2C[C@@H]3CCCC[C@H]32)cc1
H 4.5636 1.6530 2.9145
H 0.8028 -1.5986 -0.7245
H -0.1795 -1.6004 -3.0295
H -3.1519 0.3696 -1.7404
H 3.0788 -0.3249 3.0661
H -3.6210 -1.9052 0.2481
H -2.9130 0.9799 0.9320
H -1.1502 -1.4762 1.3826
H -3.2455 -0.3109 2.0677
H -4.6521 -0.5036 0.0514
C 2.2995 -0.1063 1.0884
H 3.1925 2.3275 -1.0908
H -0.5622 0.1321 -2.8471
C 3.9588 2.1137 0.8998
C -0.4439 -0.8186 -2.3218
C -3.0584 -0.6705 -1.4152
H 1.3890 1.0379 -1.8353
C -0.8369 -0.2058 -0.3198
C -3.6141 -0.8372 0.0105
C -1.3044 -0.4309 1.0981
C -2.8076 -0.0975 1.0914
H 4.5968 2.9826 0.8164
N 1.5706 0.2676 -1.2120
C 3.1093 0.2625 2.1587
C 2.3234 0.6317 -0.0986
C 3.1643 1.7502 -0.1750
H 1.6503 -0.9639 1.1839
H -0.7830 0.1922 1.8260
C -1.6021 -1.0558 -1.3314
H -1.5376 -2.0991 -1.0013
C 0.4533 -0.6246 -1.0736
C 3.9421 1.3701 2.0780
H -3.6267 -1.2880 -2.1132
H -1.0049 0.8471 -0.5841

Frequencies (harmonic, cm-1): 34, 49, 71, 139, 197, 204, 245, 285, 312, 335, 402, 414, 424, 446, 483, 503, 541, 558, 599, 626, 648, 702, 762, 802, 816, 830, 834, 848, 856, 889, 912, 940, 962, 964, 974, 990, 999, 1012, 1049, 1058, 1074, 1091, 1097, 1123, 1125, 1162, 1169, 1171, 1199, 1209, 1217, 1236, 1241, 1265, 1272, 1287, 1297, 1307, 1334, 1339, 1354, 1361, 1368, 1372, 1379, 1411, 1432, 1469, 1490, 1490, 1498, 1499, 1506, 1528, 1542, 1636, 1656, 2983, 3004, 3018, 3021, 3023, 3025, 3043, 3054, 3073, 3075, 3079, 3083, 3126, 3165, 3181, 3190, 3206, 3212, 3589
Zero-point energy: 8.249 eV
Entropy at 298.15 K (vibrations below 60 cm^-1 counted as 60): 465.1 J/(mol K)
Rotational constants (GHz): 1.368, 0.318, 0.279

c1ccc(N[C@@H]2C[C@H]3CCCC[C@@H]32)cc1, C14H19N

34
c1ccc(N[C@@H]2C[C@H]3CCCC[C@@H]32)cc1
H -0.9704 2.1216 2.7784
C 0.9694 2.5818 1.9845
C 0.0651 -2.0542 -0.7647
H -2.3098 -4.1425 -3.0291
C -0.5213 -1.4833 -1.8971
H 2.9167 -0.1820 1.3633
C -0.5497 2.8216 2.0508
C 1.4249 -0.0532 -0.3427
H 0.6168 0.4845 1.9687
C -0.2109 -3.3964 -0.4698
C 2.3687 0.5308 0.7468
H -0.9606 3.4313 0.0268
C -1.0557 -4.1381 -1.2783
C 1.1289 1.2245 1.3471
H 1.4029 2.6429 2.9844
H -1.2550 -5.1712 -1.0295
H 1.8243 -0.1127 -1.3597
H -1.8185 -1.7756 -3.5704
H -0.3234 -0.4522 -2.1484
H -1.4244 0.4592 0.5942
H 0.9029 1.9945 -0.6274
C -1.3719 -2.2375 -2.7007
H 1.5336 -1.8910 0.6031
H -2.3471 2.7647 0.8634
H 0.2381 -3.8478 0.4062
C -1.6482 -3.5639 -2.4013
H 3.0664 1.2400 0.3032
C 0.4984 1.1599 -0.0417
H -0.7574 3.8245 2.4270
C -1.2753 2.6339 0.7071
C -1.0054 1.2850 0.0142
H 1.4487 3.3480 1.3679
H -1.4818 1.2735 -0.9674
N 0.8808 -1.3205 0.0911

Frequencies (harmonic, cm-1): 39, 68, 79, 139, 186, 212, 265, 271, 314, 334, 392, 417, 423, 448, 484, 490, 525, 567, 625, 641, 704, 717, 762, 776, 825, 831, 837, 842, 885, 890, 908, 924, 943, 969, 974, 991, 994, 1012, 1031, 1048, 1062, 1075, 1080, 1106, 1143, 1166, 1170, 1189, 1194, 1199, 1204, 1242, 1253, 1262, 1275, 1296, 1298, 1313, 1333, 1343, 1354, 1359, 1372, 1377, 1383, 1407, 1424, 1454, 1488, 1490, 1492, 1497, 1506, 1523, 1542, 1637, 1657, 2996, 3014, 3017, 3019, 3023, 3033, 3036, 3055, 3071, 3073, 3078, 3086, 3116, 3166, 3182, 3191, 3207, 3214, 3594
Zero-point energy: 8.252 eV
Entropy at 298.15 K (vibrations below 60 cm^-1 counted as 60): 462.5 J/(mol K)
Rotational constants (GHz): 1.351, 0.333, 0.298

c1ccc(N[C@@H]2C[C@H]3CCCC[C@H]32)cc1, C14H19N

34
c1ccc(N[C@@H]2C[C@H]3CCCC[C@H]32)cc1
H -1.1680 3.4075 0.0695
C -1.2219 -0.5527 -1.6777
H 0.4081 0.7542 -2.1892
H -3.2761 1.7885 -1.4273
H -0.5946 2.8726 -2.3821
H 4.3494 -3.5021 1.3318
C -1.3056 2.0468 -2.2866
H -2.8008 3.1091 0.6465
C 1.5506 -1.7313 0.5834
C -0.3898 0.7468 -0.1785
C 3.2703 -2.2829 2.7360
H -1.2744 1.4423 1.6578
C 2.1742 -1.4492 2.9029
C -0.5287 -0.7941 -0.3200
H -0.9806 -1.2474 -2.4821
H 3.9312 -2.4948 3.5634
H -2.8628 3.4503 -1.7983
C -0.5693 0.8473 -1.7175
H -1.6575 1.8206 -3.2961
C -1.9970 2.6940 0.0370
H -1.1269 -1.2804 0.4597
H 0.4626 -0.5277 2.0013
H 0.7210 -2.1917 -1.1951
C 2.6586 -2.5743 0.4198
H 1.9740 -1.0073 3.8692
C -2.4593 2.5164 -1.4052
C 3.5027 -2.8468 1.4827
C 1.3137 -1.1735 1.8430
H 2.8517 -3.0077 -0.5534
H 0.5679 1.0967 0.2059
H -2.4102 0.6733 0.5714
N 0.7426 -1.4498 -0.5142
H -2.3035 -0.5044 -1.5636
C -1.5517 1.3517 0.6057

Frequencies (harmonic, cm-1): 42, 64, 70, 133, 162, 216, 239, 288, 302, 336, 370, 416, 432, 461, 466, 514, 550, 606, 623, 634, 664, 705, 762, 786, 808, 831, 847, 871, 886, 893, 906, 924, 951, 970, 975, 991, 1002, 1012, 1034, 1047, 1060, 1076, 1078, 1105, 1128, 1155, 1168, 1170, 1183, 1200, 1209, 1233, 1262, 1263, 1282, 1298, 1300, 1322, 1336, 1346, 1358, 1363, 1378, 1382, 1386, 1395, 1402, 1454, 1484, 1484, 1494, 1498, 1508, 1521, 1542, 1636, 1657, 2986, 3013, 3016, 3018, 3023, 3058, 3061, 3061, 3074, 3076, 3078, 3084, 3119, 3168, 3181, 3190, 3205, 3212, 3590
Zero-point energy: 8.252 eV
Entropy at 298.15 K (vibrations below 60 cm^-1 counted as 60): 465.6 J/(mol K)
Rotational constants (GHz): 1.616, 0.301, 0.270